Calculated positions (Å), a relaxed molecule. Atoms in no particular order

atom,x (Å),y (Å),z (Å)
S1,-1.733,-0.246,0.417
N2,2.095,0.677,1.108
H3,0.259,1.248,1.860
C4,0.684,-1.077,-0.568
C5,2.069,-1.021,-0.602
C6,0.029,-0.235,0.321
H7,3.800,-0.060,0.234
O8,-2.190,-1.477,-0.155
H9,-3.294,1.088,-0.649
C10,-2.207,1.062,-0.672
H11,-1.851,0.839,-1.674
H12,2.637,-1.656,-1.265
C13,0.764,0.613,1.144
C14,2.721,-0.128,0.244
O15,-2.104,0.134,1.746
H16,0.118,-1.758,-1.186
H17,-1.795,1.998,-0.303

SMILES: CS(=O)(=O)c1cccnc1